# Computed enthalpies of isomers (isolated molecules, 298.15 K)

## C16H27N3O2Si (±0.3 kcal/mol)

| isomer | enthalpy above the lowest of these (kcal/mol) |
| --- | --- |
| C[Si](C)(C)/C(=C\[C@H]1N[C@H]2CCNCCC[C@H]2O1)c1cnoc1 | 2.4 |
| C[Si](C)(C)/C(=C/[C@H]1N[C@H]2CCNCCC[C@@H]2O1)c1cnoc1 | 0.2 |
| C[Si](C)(C)/C(=C/[C@H]1N[C@@H]2CCNCCC[C@H]2O1)c1cnoc1 | 0.1 |
| C[Si](C)(C)/C(=C/[C@H]1N[C@H]2CCNCCC[C@H]2O1)c1cnoc1 | 0.0 |

## C16H23F3N2O2 (±0.3 kcal/mol)

| isomer | enthalpy above the lowest of these (kcal/mol) |
| --- | --- |
| CO[C@H]1CN[C@H](Cc2ccccc2)[C@@H](NOC(F)(F)F)[C@@H](C)C1 | 1.4 |
| CO[C@H]1CN[C@H](Cc2ccccc2)[C@@H](NOC(F)(F)F)[C@H](C)C1 | 1.0 |
| CO[C@H]1CN[C@H](Cc2ccccc2)[C@H](NOC(F)(F)F)[C@H](C)C1 | 0.4 |
| CO[C@H]1CN[C@H](Cc2ccccc2)[C@H](NOC(F)(F)F)[C@@H](C)C1 | 0.0 |

## C11H15NOS (±0.2 kcal/mol)

| isomer | enthalpy above the lowest of these (kcal/mol) |
| --- | --- |
| CC(=O)C/C=C\N(C)Cc1cccs1 | 2.9 |
| CC(=O)C/C=C/N(C)Cc1cccs1 | 0.0 |

## C11H15NOS (±0.2 kcal/mol)

| isomer | enthalpy above the lowest of these (kcal/mol) |
| --- | --- |
| NC(=O)[C@@H]1CC[C@H](c2cccs2)CC1 | 2.6 |
| NC(=O)[C@@H]1CC[C@@H](c2cccs2)CC1 | 0.0 |

## C9H6ClNO (±0.5 kcal/mol)

| isomer | enthalpy above the lowest of these (kcal/mol) |
| --- | --- |
| Clc1cc(-c2ccccc2)on1 | 25.4 |
| Clc1ccc(-c2ccon2)cc1 | 23.9 |
| Clc1ccc(-c2ccno2)cc1 | 22.8 |
| Clc1nc(-c2ccccc2)co1 | 3.8 |
| Clc1coc(-c2ccccc2)n1 | 1.0 |
| Clc1ccc(-c2cnco2)cc1 | 0.0 |

## C7H12N2O3 (±0.2 kcal/mol)

| isomer | enthalpy above the lowest of these (kcal/mol) |
| --- | --- |
| COC(=O)/C=C\N(C)CC(N)=O | 2.1 |
| COC(=O)/C=C/N(C)CC(N)=O | 0.0 |

## C13H17NO2 (±0.7 kcal/mol)

| isomer | enthalpy above the lowest of these (kcal/mol) |
| --- | --- |
| C=C[C@H](CN)O/C=C\c1ccc(OC)cc1 | 66.7 |
| COc1ccc([C@H]2CC[C@@H](C(N)=O)C2)cc1 | 14.4 |
| CC(=O)CN(C)C(=O)Cc1ccc(C)cc1 | 14.1 |
| COC(=O)[C@@H]1CC[C@@H](c2ccncc2)CC1 | 12.0 |
| CC(C)(C)c1cccc(C(=O)CC(N)=O)c1 | 0.0 |

## C13H10N6O2S (±0.9 kcal/mol)

| isomer | enthalpy above the lowest of these (kcal/mol) |
| --- | --- |
| Cc1cc(COc2nnc3cc(SC=O)ccc3n2)nnn1 | 59.8 |
| CS(=O)(=O)c1cccc(/N=N/c2cccc3ncnnc23)n1 | 58.6 |
| O=C(c1ccc2ncsc2c1)c1nncc(CN/C=N\O)n1 | 52.7 |
| O=C(Nc1nn[nH]n1)Nc1cscc1C(=O)c1ccccc1 | 0.0 |